Geometry and vibrations (computed, isolated molecules, Å, at the energy minimum)

CC(=O)O[C@H]1CCC[C@H](O)O1, C7H12O4

23
CC(=O)O[C@H]1CCC[C@H](O)O1 C7H12O4
C -0.1454 0.1995 -3.8693
C 0.0716 0.6887 -2.4692
O 0.2857 1.8306 -2.1527
O -0.0107 -0.3304 -1.5911
C 0.2081 0.0059 -0.2262
C -1.0630 0.4879 0.4316
C -0.8155 0.6502 1.9279
C -0.2927 -0.6629 2.4960
C 0.9108 -1.1464 1.7116
O 1.9793 -0.2765 1.9926
O 0.6532 -1.2121 0.3234
H -0.0907 1.0375 -4.5543
H 0.6093 -0.5428 -4.1192
H -1.1180 -0.2824 -3.9403
H 0.9898 0.7634 -0.1682
H -1.3646 1.4269 -0.0306
H -1.8385 -0.2591 0.2495
H -0.0828 1.4409 2.0958
H -1.7331 0.9443 2.4353
H -0.0066 -0.5630 3.5418
H -1.0643 -1.4309 2.4259
H 1.1698 -2.1722 1.9744
H 2.7483 -0.5970 1.5152

Harmonic vibrations (cm^-1): 48, 60, 80, 104, 158, 207, 275, 299, 355, 365, 423, 427, 508, 530, 560, 609, 661, 729, 833, 869, 901, 909, 962, 982, 1015, 1032, 1066, 1073, 1105, 1112, 1139, 1173, 1202, 1232, 1273, 1292, 1298, 1356, 1372, 1385, 1397, 1408, 1416, 1439, 1455, 1481, 1481, 1488, 1490, 1507, 1798, 3047, 3054, 3056, 3068, 3073, 3082, 3103, 3114, 3117, 3143, 3183, 3832
Zero-point energy: 510 kJ/mol
Entropy at 298.15 K (vibrations below 60 cm^-1 counted as 60): 434.1 J/(mol K)
Rotational constants (GHz): 2.375, 0.640, 0.596

CC(=O)O[C@H]1CCC[C@@H](O)O1, C7H12O4

23
CC(=O)O[C@H]1CCC[C@@H](O)O1 C7H12O4
C -2.5244 2.2638 -0.3400
C -2.1484 0.9416 0.2593
O -2.9251 0.0973 0.6297
O -0.8112 0.8114 0.3313
C -0.3342 -0.4168 0.9299
C -0.3032 -1.5248 -0.1020
C 0.8157 -1.3089 -1.1100
C 2.1293 -1.1601 -0.3562
C 2.0307 -0.0298 0.6451
O 2.0052 1.1697 -0.0799
O 0.9054 -0.1456 1.5053
H -3.6024 2.3217 -0.4377
H -2.0486 2.3738 -1.3121
H -2.1634 3.0682 0.2976
H -1.0010 -0.6592 1.7520
H -0.1419 -2.4620 0.4354
H -1.2833 -1.5820 -0.5722
H 0.8657 -2.1481 -1.8023
H 0.6261 -0.4084 -1.6940
H 2.3592 -2.0795 0.1850
H 2.9589 -0.9448 -1.0278
H 2.8693 -0.0404 1.3426
H 1.7217 1.8628 0.5209

Harmonic vibrations (cm^-1): 51, 69, 85, 102, 142, 215, 258, 286, 317, 404, 416, 424, 474, 562, 605, 634, 656, 719, 837, 850, 898, 912, 937, 961, 1005, 1035, 1050, 1070, 1073, 1088, 1142, 1180, 1198, 1240, 1276, 1298, 1302, 1365, 1388, 1394, 1398, 1403, 1418, 1424, 1465, 1481, 1482, 1488, 1492, 1505, 1791, 3047, 3049, 3062, 3064, 3066, 3106, 3113, 3118, 3128, 3141, 3181, 3837
Zero-point energy: 509 kJ/mol
Entropy at 298.15 K (vibrations below 60 cm^-1 counted as 60): 433.4 J/(mol K)
Rotational constants (GHz): 2.016, 0.772, 0.687

CC(=O)O[C@@H]1CCC[C@H](OC(C)=O)O1, C9H14O5

28
CC(=O)O[C@@H]1CCC[C@H](OC(C)=O)O1 C9H14O5
C -1.6350 -3.8776 1.3578
C -1.8551 -2.4220 1.0807
O -2.8180 -1.7803 1.4131
O -0.8178 -1.9085 0.3880
C -0.8927 -0.5214 0.1027
C -1.6810 -0.2522 -1.1602
C -1.5615 1.2276 -1.5164
C -0.0949 1.6496 -1.5576
C 0.5668 1.2392 -0.2642
O 1.9456 1.5070 -0.3470
C 2.5960 1.6325 0.8427
C 4.0673 1.7882 0.6148
O 2.0439 1.6230 1.9072
O 0.4516 -0.1517 -0.0584
H -2.4631 -4.2620 1.9416
H -1.5573 -4.4174 0.4164
H -0.6978 -4.0107 1.8932
H -1.3309 -0.0029 0.9614
H -1.2573 -0.8739 -1.9508
H -2.7199 -0.5385 -1.0045
H -2.0889 1.8223 -0.7658
H -2.0427 1.4282 -2.4721
H 0.4283 1.1527 -2.3758
H 0.0040 2.7268 -1.6894
H 0.1437 1.7674 0.5961
H 4.2499 2.5939 -0.0922
H 4.5591 1.9905 1.5591
H 4.4579 0.8704 0.1795

Harmonic vibrations (cm^-1): 42, 45, 57, 67, 90, 93, 106, 114, 216, 232, 280, 297, 310, 330, 425, 465, 493, 527, 560, 568, 608, 613, 659, 692, 858, 871, 893, 933, 940, 970, 980, 1018, 1026, 1068, 1072, 1073, 1090, 1138, 1156, 1172, 1176, 1214, 1226, 1267, 1288, 1293, 1342, 1352, 1373, 1383, 1405, 1410, 1422, 1429, 1435, 1481, 1481, 1484, 1487, 1487, 1491, 1507, 1800, 1821, 3030, 3033, 3036, 3056, 3056, 3067, 3067, 3101, 3113, 3120, 3142, 3143, 3183, 3183
Zero-point energy: 607 kJ/mol
Entropy at 298.15 K (vibrations below 60 cm^-1 counted as 60): 511.7 J/(mol K)
Rotational constants (GHz): 1.124, 0.383, 0.314

CC(=O)O[C@H]1CCCCO1, C7H12O3

22
CC(=O)O[C@H]1CCCCO1 C7H12O3
C 0.5126 -2.3193 2.3414
C -0.3997 -1.8660 1.2405
O -1.5613 -2.1670 1.1292
O 0.2505 -1.0656 0.3784
C -0.5134 -0.6050 -0.7651
C -1.3322 0.6118 -0.3781
C -0.4322 1.8029 -0.0740
C 0.5274 2.0179 -1.2384
C 1.2827 0.7335 -1.5172
O 0.3940 -0.3547 -1.7812
H 0.8952 -1.4535 2.8782
H 1.3631 -2.8478 1.9167
H -0.0327 -2.9664 3.0185
H -1.1428 -1.4248 -1.0985
H -1.9792 0.8428 -1.2268
H -1.9713 0.3511 0.4638
H -1.0338 2.6927 0.1075
H 0.1397 1.6083 0.8359
H 1.2401 2.8149 -1.0221
H -0.0312 2.3043 -2.1320
H 1.9229 0.4765 -0.6695
H 1.9016 0.8132 -2.4069

Harmonic vibrations (cm^-1): 45, 67, 91, 118, 204, 238, 288, 367, 408, 454, 500, 530, 607, 634, 686, 830, 844, 887, 904, 924, 961, 961, 1036, 1042, 1071, 1072, 1081, 1144, 1177, 1217, 1245, 1286, 1298, 1321, 1360, 1380, 1388, 1392, 1405, 1416, 1428, 1480, 1483, 1488, 1491, 1502, 1519, 1793, 3036, 3040, 3042, 3051, 3066, 3089, 3097, 3115, 3123, 3130, 3141, 3182
Zero-point energy: 497 kJ/mol
Entropy at 298.15 K (vibrations below 60 cm^-1 counted as 60): 411.1 J/(mol K)
Rotational constants (GHz): 2.614, 0.860, 0.817

CC(C)(C)[C@H]1CCC[C@@H](C(F)(F)F)O1, C10H17F3O

31
CC(C)(C)[C@H]1CCC[C@@H](C(F)(F)F)O1 C10H17F3O
C 0.8791 1.1630 2.4855
C -0.1031 1.1004 1.3170
C -0.2206 2.4929 0.6964
C -1.4758 0.6575 1.8195
C 0.4379 0.1402 0.2509
C 0.6701 -1.2977 0.6930
C 1.1626 -2.1367 -0.4831
C 0.2093 -2.0076 -1.6653
C 0.0009 -0.5327 -1.9629
C -1.0073 -0.3029 -3.0707
F -2.2064 -0.8091 -2.7801
F -0.5861 -0.8887 -4.2011
F -1.1692 0.9945 -3.3294
O -0.4831 0.1605 -0.8419
H 0.9292 0.2196 3.0281
H 0.5604 1.9326 3.1886
H 1.8845 1.4181 2.1445
H -0.5622 3.2072 1.4459
H -0.9266 2.4940 -0.1312
H 0.7462 2.8339 0.3219
H -1.8578 1.3903 2.5315
H -1.4287 -0.3042 2.3303
H -2.1838 0.5778 0.9965
H 1.3953 0.5507 -0.1090
H 1.3993 -1.3242 1.5024
H -0.2672 -1.7103 1.0707
H 2.1567 -1.7917 -0.7815
H 1.2629 -3.1817 -0.1921
H -0.7578 -2.4487 -1.4182
H 0.6001 -2.5149 -2.5467
H 0.9412 -0.0822 -2.3097

Harmonic vibrations (cm^-1): 45, 52, 103, 109, 130, 204, 230, 246, 256, 262, 278, 288, 320, 334, 346, 388, 400, 457, 464, 499, 526, 544, 574, 608, 706, 783, 845, 860, 893, 917, 944, 952, 956, 964, 981, 1012, 1042, 1057, 1079, 1118, 1140, 1157, 1168, 1199, 1223, 1231, 1254, 1270, 1297, 1307, 1315, 1342, 1345, 1372, 1383, 1399, 1402, 1405, 1407, 1430, 1451, 1482, 1487, 1492, 1494, 1497, 1505, 1511, 1515, 1530, 2941, 2988, 3026, 3027, 3030, 3036, 3049, 3054, 3090, 3098, 3101, 3103, 3108, 3112, 3115, 3127, 3133
Zero-point energy: 693 kJ/mol
Entropy at 298.15 K (vibrations below 60 cm^-1 counted as 60): 490.2 J/(mol K)
Rotational constants (GHz): 1.131, 0.445, 0.371

CC(C)(C)[C@H]1CCC[C@H](CN)O1, C10H21NO

33
CC(C)(C)[C@H]1CCC[C@H](CN)O1 C10H21NO
C 2.4282 -1.4823 0.3484
C 1.2434 -1.1232 -0.5468
C 1.7514 -0.6308 -1.9000
C 0.3920 -2.3760 -0.7555
C 0.3800 -0.0611 0.1505
C 1.0838 1.2419 0.5015
C 0.0979 2.2040 1.1559
C -1.1092 2.4040 0.2469
C -1.7217 1.0717 -0.1669
C -2.5129 0.3963 0.9527
N -3.0835 -0.8965 0.5988
O -0.7311 0.1974 -0.7052
H 2.0948 -1.7794 1.3449
H 3.1252 -0.6518 0.4533
H 2.9750 -2.3207 -0.0843
H 0.9220 -0.3372 -2.5409
H 2.3065 -1.4279 -2.3966
H 2.4234 0.2206 -1.7921
H -0.4496 -2.1709 -1.4143
H 0.0062 -2.7453 0.1976
H 0.9938 -3.1690 -1.2013
H 0.0192 -0.5140 1.0867
H 1.4826 1.6914 -0.4105
H 1.9191 1.0451 1.1733
H 0.5771 3.1618 1.3595
H -0.2168 1.7987 2.1207
H -0.7900 2.9300 -0.6553
H -1.8696 3.0194 0.7318
H -2.4061 1.2314 -1.0034
H -1.8869 0.2595 1.8349
H -3.3209 1.0664 1.2511
H -3.7688 -0.7764 -0.1369
H -2.3546 -1.4771 0.2014

Harmonic vibrations (cm^-1): 54, 81, 99, 167, 181, 213, 226, 245, 263, 267, 292, 299, 324, 338, 373, 405, 440, 453, 508, 513, 547, 634, 780, 797, 859, 882, 893, 913, 921, 950, 954, 960, 963, 993, 1026, 1036, 1057, 1072, 1092, 1108, 1123, 1150, 1186, 1224, 1240, 1250, 1269, 1299, 1305, 1324, 1346, 1372, 1382, 1387, 1388, 1397, 1401, 1406, 1408, 1413, 1428, 1480, 1486, 1489, 1494, 1498, 1499, 1508, 1510, 1514, 1531, 1672, 2953, 3023, 3027, 3031, 3034, 3035, 3044, 3045, 3051, 3078, 3087, 3093, 3095, 3099, 3100, 3106, 3115, 3124, 3127, 3491, 3571
Zero-point energy: 801 kJ/mol
Entropy at 298.15 K (vibrations below 60 cm^-1 counted as 60): 467.5 J/(mol K)
Rotational constants (GHz): 1.271, 0.730, 0.564